# Heats of reaction, calculated (isolated molecules, 298.15 K, from a machine-learned potential, ±3 kJ/mol)

reaction	type	heat of reaction (kJ/mol)	ΔG (kJ/mol)
CC(C)(C)C1CCC(C=O)C1 + methanol (CO) = COC(O)C1CCC(C(C)(C)C)C1	addition of methanol to the carbonyl group	-48	6
CC(C)(C)C1CCC(C=O)C1 + chlorine (ClCl) = CC(C)(C)C1CCC(C=O)C1Cl + hydrogen chloride (Cl)	chlorination of a saturated carbon	-128	-125
CC(C)(C)C1CCC(C=O)C1 + hydrogen ([H][H]) = CC(C)(C)C1CCC(CO)C1	hydrogenation of the C=O bond	-66	-30
CC(C)(C)C1CCC(C=O)C1 + hydrogen peroxide (OO) = CC(C)(C)C1CCC(C(=O)O)C1 + water (O)	oxidation of the C(=O)-H group with hydrogen peroxide	-369	-362
CC(C)C1CCC(C(N)=O)C1 + methane (C) = CC1CCC(C(N)=O)C1 + propane (CCC)	exchange of groups with methane	18	8
CC(C)C1CCC(C(N)=O)C1 + chlorine (ClCl) = CC(C)C1(Cl)CCC(C(N)=O)C1 + hydrogen chloride (Cl)	chlorination of a saturated carbon	-145	-141
CC(C)C1CCC(C(N)=O)C1 + water (O) = CC(C)C1CCC(C(=O)O)C1 + ammonia (N)	hydrolysis of the C(=O)-N bond	3	5
CC(C)C1CCC(C(N)=O)C1 + methane (C) = ethane (CC) + CCC1CCC(C(N)=O)C1	exchange of groups with methane	18	11
CC(C)C1CCC(F)C1 + methane (C) = ethane (CC) + CCC1CCC(F)C1	exchange of groups with methane	18	12
CC(C)C1CCC(F)C1 + chlorine (ClCl) = CC(CCl)C1CCC(F)C1 + hydrogen chloride (Cl)	chlorination of a saturated carbon	-122	-119
CC(C)C1CCC(F)C1 + chlorine (ClCl) = CC(C)C1CCC(F)C1Cl + hydrogen chloride (Cl)	chlorination of a saturated carbon	-129	-127
CC(C)C1CCC(O)C1 = CC(C)C1CCC(=O)C1 + hydrogen ([H][H])	loss of hydrogen from the alcohol	48	10
CC(C)C1CCC(O)C1 = CC(C)C1C=CCC1 + water (O)	loss of water	37	-10
CC(C)C1CCC(O)C1 + chlorine (ClCl) = CC(C)C1CCC(O)C1Cl + hydrogen chloride (Cl)	chlorination of a saturated carbon	-136	-132
CC(C)C1CCC(O)C1 + methane (C) = CC1CCC(O)C1 + propane (CCC)	exchange of groups with methane	18	8